# Conformers of C[C@H](CO)[C@@]1(/C=N\c2nnns2)C[C@@H](S(C)(=O)=O)C1 (calculated, isolated molecules, atoms numbered as in the SMILES, hydrogens last, ±0.4 kJ/mol)

conformer	shape	relative energy (kJ/mol)
1	C1-C2-C3-O4 -63°; C2-C3-O4-H26 -101°; C1-C2-C5-C6 -178°; C2-C5-C6-N7 -119°; C6-N7-C8-N9 69°; hydrogen bond O4-H···N9 2.00 Å	0.0
2	C1-C2-C3-O4 -57°; C2-C3-O4-H26 -102°; C1-C2-C5-C6 -64°; C2-C5-C6-N7 -91°; C6-N7-C8-N9 55°; hydrogen bond O4-H···O17 1.91 Å	2.4
3	C1-C2-C3-O4 -57°; C2-C3-O4-H26 -101°; C1-C2-C5-C6 -65°; C2-C5-C6-N7 -56°; C6-N7-C8-N9 -61°; hydrogen bond O4-H···O17 1.92 Å	2.6
4	C1-C2-C3-O4 -62°; C2-C3-O4-H26 -101°; C1-C2-C5-C6 -179°; C2-C5-C6-N7 -118°; C6-N7-C8-N9 69°; hydrogen bond O4-H···N9 1.99 Å	4.0
5	C1-C2-C3-O4 -73°; C2-C3-O4-H26 171°; C1-C2-C5-C6 164°; C2-C5-C6-N7 89°; C6-N7-C8-N9 -58°	7.1